Calculated bond lengths and angles of S[C@H]1CCC[C@H]2OCCC[C@@]12Cl (isolated molecules, atoms numbered as in the SMILES, hydrogens last)

bond: length (Å)
- S1-C2: 1.825
- C2-C3: 1.531
- C3-C4: 1.522
- C4-C5: 1.523
- C5-C6: 1.517
- C6-O7: 1.420
- O7-C8: 1.422
- C8-C9: 1.516
- C9-C10: 1.531
- C10-C11: 1.533
- C11-Cl12: 1.826
- C11-C2: 1.543
- C11-C6: 1.539

angle: value (degrees)
- S1-C2-C3: 110.9
- S1-C2-C11: 115.5
- C3-C2-C11: 111.9
- C2-C3-C4: 111.7
- C3-C4-C5: 110.1
- C4-C5-C6: 112.4
- C5-C6-O7: 108.1
- C5-C6-C11: 114.1
- O7-C6-C11: 109.1
- C6-O7-C8: 111.0
- O7-C8-C9: 111.0
- C8-C9-C10: 110.8
- C9-C10-C11: 114.3
- C10-C11-Cl12: 105.6